## Conformers, calculated (isolated molecules, atoms numbered as in the SMILES, hydrogens last, ±0.1 kcal/mol)

### C=C[C@@]12CSCC[C@@H]1NC[C@H]2Cl

conformer: shape, energy above the lowest (kcal/mol)
- 1: C1-C2-C3-C4 5°; C2 on C3 axial; C11 on C3 equatorial; N9 on C8 axial, 0.00
- 2: C1-C2-C3-C4 6°; C2 on C3 axial; C11 on C3 equatorial; N9 on C8 axial, 1.34
- 3: C1-C2-C3-C4 -141°, 2.50
- 4: C1-C2-C3-C4 85°; C2 on C3 axial; C11 on C3 equatorial; N9 on C8 axial, 2.92
- 5: C1-C2-C3-C4 -112°, 3.05

### C=C[C@@]12CSCC[C@H]1NC[C@H]2Cl

- 1: C1-C2-C3-C4 -153°; C2 on C3 axial; C11 on C3 equatorial; N9 on C8 equatorial, 0.00
- 2: C1-C2-C3-C4 16°; C2 on C3 axial; C11 on C3 equatorial; N9 on C8 equatorial, 0.33
- 3: C1-C2-C3-C4 -151°; C2 on C3 axial; C11 on C3 equatorial; N9 on C8 equatorial, 1.56
- 4: C1-C2-C3-C4 1°, 4.25
- 5: C1-C2-C3-C4 -154°, 4.72

### C=C[C@@]12Cc3ccncc3[C@@H](S(C)(=O)=O)[C@@H]1CCS2

- 1: C1-C2-C3-C4 128°; C10-C11-S12-C13 -53°, 0.00
- 2: C1-C2-C3-C4 -116°; C10-C11-S12-C13 -64°, 1.86
- 3: C1-C2-C3-C4 127°; C10-C11-S12-C13 -167°, 2.11
- 4: C1-C2-C3-C4 4°; C10-C11-S12-C13 61°, 2.57
- 5: C1-C2-C3-C4 -115°; C10-C11-S12-C13 59°, 2.76

### C=C[C@@]12Cc3ccncc3[C@H](S(C)(=O)=O)[C@@H]1CCS2

- 1: C1-C2-C3-C4 -1°; C10-C11-S12-C13 -46°, 0.00
- 2: C1-C2-C3-C4 0°; C10-C11-S12-C13 70°, 0.93
- 3: C1-C2-C3-C4 115°; C10-C11-S12-C13 68°, 0.96
- 4: C1-C2-C3-C4 116°; C10-C11-S12-C13 48°, 1.89